## Geometry of O=Cc1ncccc1CNO, C7H8N2O2 (calculated, gas phase, Å, at the energy minimum)

19
C7H8N2O2
H 2.00 1.24 -0.49
N 0.25 2.19 -1.03
C 1.04 0.97 -0.91
H -1.14 -2.84 2.14
C 0.90 -0.31 1.25
H 1.71 0.31 1.62
C -1.29 -0.85 -1.78
H 0.70 -1.45 3.07
H 0.21 3.52 0.31
H -0.64 1.93 -1.45
H -1.98 -1.69 -1.97
N -1.17 -1.90 0.32
H 1.19 0.60 -1.92
C -0.63 -0.94 -0.45
C -0.69 -2.06 1.55
C 0.34 -1.28 2.06
O -0.10 2.61 0.30
O -1.13 0.05 -2.58
C 0.42 -0.11 -0.04

Rotational constants (GHz): 1.563, 1.044, 0.706